Bonds broken and formed (computed, isolated molecules, 298.15 K, bond dissociation enthalpies in kJ/mol, ±2 kJ/mol)

C#CC1CCCC1C=C + F -> C#CF + C=CC1CCCC1; broken C-C in C#CC1CCCC1C=C 511.1, F-H in F 570.3; formed C-F in C#CF 542.4, C-H in C=CC1CCCC1 404.1; ΔH 1081.4 - 946.5 = 134.9 kJ/mol

COc1ccc(C#N)cc1 + C -> CC + N#Cc1ccc(O)cc1; broken C-O in COc1ccc(C#N)cc1 280.9, C-H in C 438.0; formed C-C in CC 376.5, O-H in N#Cc1ccc(O)cc1 374.1; ΔH 718.9 - 750.6 = -31.7 kJ/mol